Calculated positions (Å), relaxed molecules. Atoms in the order of the SMILES, hydrogens last

NC(=O)C(=O)c1ccccc1:

atom,x (Å),y (Å),z (Å)
N1,1.027,-3.368,-0.740
C2,0.800,-2.065,-0.999
O3,1.213,-1.469,-1.975
C4,-0.075,-1.414,0.094
O5,-0.659,-2.159,0.858
C6,-0.207,0.059,0.182
C7,-1.225,0.555,1.006
C8,-1.388,1.920,1.170
C9,-0.527,2.804,0.523
C10,0.490,2.318,-0.289
C11,0.652,0.948,-0.468
H12,0.524,-3.803,0.012
H13,1.488,-3.920,-1.438
H14,-1.875,-0.148,1.508
H15,-2.180,2.298,1.800
H16,-0.651,3.870,0.653
H17,1.159,3.004,-0.788
H18,1.431,0.570,-1.109

Bonds of each atom but hydrogen, with their lengths:
N1: C2 1.348, H12 1.004, H13 1.002
C2: N1 1.348, O3 1.216, C4 1.544
O3: C2 1.216
C4: C2 1.544, O5 1.216, C6 1.482
O5: C4 1.216
C6: C4 1.482, C7 1.400, C11 1.397
C7: C6 1.400, C8 1.384, H14 1.081
C8: C7 1.384, C9 1.393, H15 1.080
C9: C8 1.393, C10 1.389, H16 1.081
C10: C9 1.389, C11 1.391, H17 1.080
C11: C6 1.397, C10 1.391, H18 1.077

Double bonds: C2=O3, C4=O5
Aromatic bonds: C6:C7, C6:C11, C7:C8, C8:C9, C9:C10, C10:C11

CO[P@](=O)(O)OCc1ccc(F)cc1:

atom,x (Å),y (Å),z (Å)
C1,-2.443,3.355,-1.079
O2,-2.477,2.110,-0.367
P3,-1.115,1.435,-0.004
O4,-0.144,2.190,0.782
O5,-0.561,1.017,-1.433
O6,-1.663,0.129,0.679
C7,-0.787,-0.570,1.594
C8,0.377,-1.194,0.883
C9,0.209,-2.379,0.166
C10,1.265,-2.943,-0.535
C11,2.492,-2.301,-0.504
F12,3.519,-2.841,-1.177
C13,2.697,-1.125,0.193
C14,1.625,-0.573,0.890
H15,-2.048,3.198,-2.081
H16,-3.468,3.702,-1.133
H17,-1.831,4.077,-0.543
H18,0.397,0.932,-1.416
H19,-1.420,-1.324,2.050
H20,-0.448,0.132,2.354
H21,-0.760,-2.860,0.150
H22,1.154,-3.860,-1.094
H23,3.673,-0.663,0.191
H24,1.753,0.356,1.427

Bonds of each atom but hydrogen, with their lengths:
C1: O2 1.435, H15 1.088, H16 1.083, H17 1.088
O2: C1 1.435, P3 1.563
P3: O2 1.563, O4 1.460, O5 1.589, O6 1.572
O4: P3 1.460
O5: P3 1.589, H18 0.962
O6: P3 1.572, C7 1.447
C7: O6 1.447, C8 1.500, H19 1.085, H20 1.089
C8: C7 1.500, C9 1.395, C14 1.394
C9: C8 1.395, C10 1.387, H21 1.082
C10: C9 1.387, C11 1.385, H22 1.080
C11: C10 1.385, F12 1.341, C13 1.382
F12: C11 1.341
C13: C11 1.382, C14 1.393, H23 1.080
C14: C8 1.394, C13 1.393, H24 1.081

Double bond: P3=O4
Aromatic bonds: C8:C9, C8:C14, C9:C10, C10:C11, C11:C13, C13:C14

C[Si](C)(C)O/C=C/Br:

atom,x (Å),y (Å),z (Å)
C1,-1.986,0.174,0.129
Si2,-0.317,-0.363,-0.488
C3,-0.324,-2.124,-1.058
C4,0.288,0.793,-1.812
O5,0.763,-0.341,0.785
C6,1.062,0.774,1.490
C7,1.927,0.741,2.501
Br8,2.328,2.301,3.467
H9,-1.960,1.196,0.512
H10,-2.332,-0.475,0.933
H11,-2.725,0.142,-0.673
H12,-1.010,-2.258,-1.896
H13,0.670,-2.431,-1.383
H14,-0.638,-2.792,-0.255
H15,0.332,1.823,-1.454
H16,1.286,0.513,-2.148
H17,-0.377,0.775,-2.678
H18,0.574,1.701,1.202
H19,2.437,-0.152,2.823

Bonds of each atom but hydrogen, with their lengths:
C1: Si2 1.859, H9 1.092, H10 1.090, H11 1.091
Si2: C1 1.859, C3 1.851, C4 1.859, O5 1.670
C3: Si2 1.851, H12 1.091, H13 1.090, H14 1.091
C4: Si2 1.859, H15 1.091, H16 1.090, H17 1.092
O5: Si2 1.670, C6 1.353
C6: O5 1.353, C7 1.331, H18 1.086
C7: C6 1.331, Br8 1.878, H19 1.078
Br8: C7 1.878

Double bond: C6=C7

C6=C7 E: O5 and Br8 on opposite sides